Bonds broken and formed, computed (isolated molecules, 298.15 K, bond dissociation enthalpies in kJ/mol, ±1.9 kJ/mol)

O=C(O)CC=CBr + C → CC(=O)CC=CBr + O: ΔH 43.7 kJ/mol
  broken: C-O in O=C(O)CC=CBr 459.6, C-H in C 438.0
  formed: C-C in CC(=O)CC=CBr 357.5, O-H in O 496.4

O=C(O)CC=CCC(=O)O + Br → O=C(O)CBr + C=CCC(=O)O: ΔH 46.5 kJ/mol
  broken: C-C in O=C(O)CC=CCC(=O)O 407.1, Br-H in Br 364.7
  formed: C-Br in O=C(O)CBr 259.6, C-H in C=CCC(=O)O 465.7

O=C(O)CC=CCO + [H][H] → CC=CCO + O=CO: ΔH -16.3 kJ/mol
  broken: C-C in O=C(O)CC=CCO 325.9, H-H in [H][H] 435.4
  formed: C-H in CC=CCO 366.0, C-H in O=CO 411.6

O=C(O)CC=CF + C → CC(=O)CC=CF + O: ΔH 43.8 kJ/mol
  broken: C-O in O=C(O)CC=CF 458.0, C-H in C 438.0
  formed: C-C in CC(=O)CC=CF 355.8, O-H in O 496.4

O=CC=CC(F)(F)F + F → O=CC=CF + FC(F)F: ΔH 54.6 kJ/mol
  broken: C-C in O=CC=CC(F)(F)F 450.5, F-H in F 570.3
  formed: C-F in O=CC=CF 520.1, C-H in FC(F)F 446.1